Isomers (calculated, isolated molecules, 298.15 K)

C7H13F2NOSi (±0.9 kJ/mol)

isomer: ΔH relative to the lowest isomer listed (kJ/mol)
C[Si](C)(C)[C@@H]1NC(=O)[C@@H]1C(F)F: 10
C[Si](C)(C)[C@@H]1NC(=O)[C@H]1C(F)F: 0

C9H7F3O (±2 kJ/mol)

O=CCc1ccc(C(F)(F)F)cc1: 26
FC(F)(F)O/C=C\c1ccccc1: 59
O=C(CC(F)(F)F)c1ccccc1: 0
FC(F)(F)O[C@@H]1Cc2ccccc21: 105
C#C/C=C/C=C/C=C\OC(F)(F)F: 307

C10H15NO3 (±1 kJ/mol)

C#C[C@@H]1C[C@@H](CCCO)O[C@H](C=O)N1: 15
C#C[C@@H]1C[C@H](CCCO)O[C@H](C=O)N1: 3
C#C[C@@H]1C[C@H](CCCO)O[C@@H](C=O)N1: 8
C#C[C@@H]1C[C@@H](CCCO)O[C@@H](C=O)N1: 0

C11H13N (±2 kJ/mol)

c1ccc2c(c1)N[C@@H]1CCC[C@H]21: 0
C#Cc1cc(C(C)(C)C)ccn1: 176
CC#CCCCc1ccncc1: 174
C#C[C@@H](C=C)C[C@@H](C=C)CC#N: 321
C#CCc1ccc(N(C)C)cc1: 229
C=CC[C@@H]1N[C@@H]1c1ccccc1: 173
C1=CC[C@@H](c2ccncc2)CC1: 60
c1ncc(C2CC2)cc1C1CC1: 192

C5H7NO3S (±0.8 kJ/mol)

CS(=O)(=O)/C=C(\O)CC#N: 0
CS(=O)(=O)/C=C(/O)CC#N: 32

C13H10F2N6O (±4 kJ/mol)

O[C@@H](Cc1cnccc1C(F)F)c1ncnc2ncnnc12: 0
COc1cc(/C(=C/c2cnccn2)C(F)F)nc2[nH]nnc12: 57